Electron affinities of radicals (computed, gas phase, 298.15 K, ±0.5 kcal/mol)

radical,anion,electron affinity (kcal/mol)
Cc1nnc(B(O)O)n1B([O])O,Cc1nnc(B(O)O)n1B([O-])O,108.4
Cc1nnc(Br)n1C([NH])=O,Cc1nnc(Br)n1C([NH-])=O,92.0